Vibrations, calculated (isolated molecules, harmonic):

CC(=O)/C=C\[C@@H]1C[C@H]1CC#N, C9H11NO

Frequencies (harmonic, cm-1): 30, 36, 56, 101, 125, 146, 174, 260, 303, 344, 358, 369, 420, 488, 538, 619, 694, 768, 799, 862, 877, 892, 912, 941, 979, 1009, 1013, 1045, 1058, 1072, 1129, 1155, 1177, 1212, 1220, 1261, 1290, 1311, 1344, 1392, 1429, 1468, 1474, 1481, 1484, 1507, 1667, 1747, 2297, 3042, 3062, 3108, 3112, 3127, 3146, 3168, 3169, 3176, 3225, 3239
Zero-point energy: 472 kJ/mol
Entropy at 298.15 K (vibrations below 60 cm^-1 counted as 60): 452.3 J/(mol K)
Rotational constants (GHz): 3.359, 0.413, 0.390

CC(=O)/C=C/[C@@H]1C[C@@H]1CC(C)=O, C10H14O2

Frequencies (harmonic, cm-1): 18, 30, 41, 93, 103, 123, 133, 169, 177, 265, 319, 336, 359, 371, 452, 481, 510, 586, 609, 625, 774, 817, 831, 848, 873, 892, 914, 955, 975, 1000, 1014, 1024, 1047, 1052, 1068, 1131, 1145, 1178, 1200, 1210, 1243, 1256, 1291, 1332, 1341, 1390, 1397, 1415, 1437, 1473, 1475, 1475, 1484, 1486, 1501, 1676, 1750, 1776, 3030, 3035, 3042, 3090, 3103, 3111, 3140, 3154, 3162, 3166, 3171, 3177, 3192, 3235
Zero-point energy: 573 kJ/mol
Entropy at 298.15 K (vibrations below 60 cm^-1 counted as 60): 485.0 J/(mol K)
Rotational constants (GHz): 1.217, 0.590, 0.467

CC(=O)/C=C\[C@@H]1C[C@@H]1CCO, C9H14O2

Frequencies (harmonic, cm-1): 45, 88, 89, 113, 133, 144, 176, 233, 289, 328, 338, 370, 455, 491, 520, 551, 622, 695, 743, 774, 814, 860, 871, 905, 921, 978, 999, 1008, 1011, 1049, 1054, 1070, 1112, 1134, 1155, 1167, 1224, 1230, 1253, 1261, 1272, 1343, 1360, 1394, 1402, 1431, 1435, 1464, 1475, 1480, 1484, 1502, 1516, 1659, 1733, 2991, 3026, 3044, 3079, 3092, 3114, 3132, 3138, 3144, 3167, 3180, 3195, 3229, 3736
Zero-point energy: 565 kJ/mol
Entropy at 298.15 K (vibrations below 60 cm^-1 counted as 60): 448.5 J/(mol K)
Rotational constants (GHz): 1.639, 0.774, 0.614

CC(=O)/C=C\[C@@H]1C[C@H]1CCO, C9H14O2

Frequencies (harmonic, cm-1): 48, 61, 91, 117, 121, 149, 184, 212, 286, 329, 363, 366, 415, 496, 507, 584, 617, 695, 741, 788, 824, 871, 893, 903, 932, 974, 995, 1005, 1032, 1049, 1062, 1082, 1111, 1124, 1154, 1174, 1220, 1227, 1242, 1264, 1285, 1325, 1356, 1393, 1403, 1426, 1431, 1468, 1475, 1478, 1485, 1501, 1513, 1659, 1738, 2996, 3026, 3043, 3078, 3088, 3112, 3130, 3138, 3144, 3167, 3178, 3212, 3232, 3744
Zero-point energy: 565 kJ/mol
Entropy at 298.15 K (vibrations below 60 cm^-1 counted as 60): 452.8 J/(mol K)
Rotational constants (GHz): 1.602, 0.724, 0.537